Enthalpies of isomers (calculated, isolated molecules, 298.15 K, machine-learned potential, ±0.2 kcal/mol)

**C11H14BNO3**

isomer,ΔH relative to the lowest isomer listed (kcal/mol)
C=C[C@H](O/C=C\c1ccc(N)cc1)B(O)O,0.0
C=C[C@H](O/C=C/c1ccc(N)cc1)B(O)O,0.7

**C12H18FN3O4S2**

isomer,ΔH relative to the lowest isomer listed (kcal/mol)
CC(=O)[C@H](O[C@H]1CN[C@@H](S(C)(=O)=O)CC[C@H]1F)c1ncsn1,0.0
CC(=O)[C@H](O[C@H]1CN[C@H](S(C)(=O)=O)CC[C@@H]1F)c1ncsn1,1.4
CC(=O)[C@H](O[C@@H]1CN[C@H](S(C)(=O)=O)CC[C@H]1F)c1ncsn1,1.4
CC(=O)[C@H](O[C@H]1CN[C@H](S(C)(=O)=O)CC[C@H]1F)c1ncsn1,4.1

**C10H16FN7O4**

isomer,ΔH relative to the lowest isomer listed (kcal/mol)
CCO[C@H](C)O[C@H](C)O[C@](C)(c1nnon1)n1nnc(F)n1,0.0
CCO[C@H](C)O[C@H](C)O[C@@](C)(c1nnon1)n1nnc(F)n1,0.6
CCO[C@H](C)O[C@@H](C)O[C@](C)(c1nnon1)n1nnc(F)n1,0.6
CCO[C@H](C)O[C@@H](C)O[C@@](C)(c1nnon1)n1nnc(F)n1,1.0

**C8H12ClNO4**

isomer,ΔH relative to the lowest isomer listed (kcal/mol)
CC(=O)[C@H](O)OC(=O)[C@]1(Cl)CCNC1,0.0
CC(=O)[C@H](O)OC(=O)[C@@]1(Cl)CCNC1,0.3

**C6H10O3**

isomer,ΔH relative to the lowest isomer listed (kcal/mol)
C=C(O)CO/C=C/CO,0.0
C=C(O)CO/C=C\CO,0.7

**C5H9BrO3S**

isomer,ΔH relative to the lowest isomer listed (kcal/mol)
COC(=O)C[C@H](Br)[S@@](C)=O,0.0
COC(=O)C[C@H](Br)[S@](C)=O,1.3

**C6H11NO2**

isomer,ΔH relative to the lowest isomer listed (kcal/mol)
C1C[C@H]2OCNC[C@H]2O1,0.0
C1C[C@@H]2OCNC[C@H]2O1,5.7

**C10H21N4O4PS2**

isomer,ΔH relative to the lowest isomer listed (kcal/mol)
COC(=O)[C@]12C[C@H](S(N)(=O)=O)[C@@H](N)N[C@H]1N[C@H](P(C)C)S2,0.0
COC(=O)[C@]12C[C@@H](S(N)(=O)=O)[C@H](N)N[C@H]1N[C@H](P(C)C)S2,3.1
COC(=O)[C@]12C[C@H](S(N)(=O)=O)[C@H](N)N[C@@H]1N[C@H](P(C)C)S2,4.0
COC(=O)[C@]12C[C@H](S(N)(=O)=O)[C@@H](N)N[C@@H]1N[C@@H](P(C)C)S2,9.0